**Electron affinities of radicals, computed (isolated molecules, 298.15 K, machine-learned potential, ±0.02 eV)**

radical: anion, electron affinity (eV)
- CN(CCO)C(=O)[CH]N: CN(CCO)C(=O)[CH-]N, 1.327
- [CH2]C(=O)OC1CCCC1F: [CH2-]C(=O)OC1CCCC1F, 1.994
- [CH2]C(=O)NC(F)Cc1ccc([N+](=O)[O-])cc1: [CH2-]C(=O)NC(F)Cc1ccc([N+](=O)[O-])cc1, 2.294
- CN(CC[O])C(=O)CN: CN(CC[O-])C(=O)CN, 2.593
- CC(=O)[N]C(F)Cc1ccc([N+](=O)[O-])cc1: CC(=O)[N-]C(F)Cc1ccc([N+](=O)[O-])cc1, 3.583